Geometry (calculated, isolated molecules, Å, at the energy minimum)

**C[S@](=O)C[C@H](O)CCO, C5H12O3S**

Rotational constants (GHz): 3.651, 0.619, 0.568

21
C[S@](=O)C[C@H](O)CCO C5H12O3S
C -3.3988 -1.0014 -0.0233
S -2.2804 0.2921 -0.5540
O -1.8945 -0.0273 -1.9611
C -0.8751 -0.1918 0.4703
C 0.3926 0.4590 -0.0769
O 0.7702 -0.1587 -1.2957
C 1.5475 0.3254 0.8994
C 2.8503 0.8891 0.3471
O 3.4415 0.0554 -0.6261
H -2.9545 -1.9647 -0.2651
H -4.3294 -0.8655 -0.5676
H -3.5738 -0.9035 1.0469
H -0.7696 -1.2775 0.4417
H -1.0923 0.1418 1.4867
H 0.2012 1.5274 -0.2480
H -0.0095 -0.1552 -1.8733
H 1.6951 -0.7280 1.1475
H 1.2841 0.8571 1.8169
H 3.5788 0.9842 1.1506
H 2.6690 1.8936 -0.0547
H 2.7476 -0.1516 -1.2612

**C[S@](=O)C[C@@H](O)CCO, C5H12O3S**

Rotational constants (GHz): 3.118, 0.666, 0.612

21
C[S@](=O)C[C@@H](O)CCO C5H12O3S
C 2.9385 0.2129 -0.7525
S 1.7036 -0.2779 -1.9571
O 1.0755 0.9891 -2.4415
C 0.5191 -1.0291 -0.8081
C -0.2899 0.0050 -0.0309
O -1.1558 0.7037 -0.9085
C -1.1329 -0.6583 1.0440
C -2.0099 0.3339 1.7959
O -3.1191 0.7706 1.0412
H 2.4896 0.8526 0.0034
H 3.6966 0.7644 -1.3022
H 3.3765 -0.6790 -0.3078
H -0.1584 -1.6236 -1.4207
H 1.0845 -1.6945 -0.1536
H 0.3888 0.7172 0.4544
H -0.5905 1.0959 -1.5934
H -1.7695 -1.4208 0.5901
H -0.4624 -1.1540 1.7505
H -2.4146 -0.1389 2.6894
H -1.3980 1.1844 2.1215
H -2.7718 1.0463 0.1858

**CC(=O)CCN(C=O)Cc1ccccc1, C12H15NO2**

Rotational constants (GHz): 0.752, 0.583, 0.404

30
CC(=O)CCN(C=O)Cc1ccccc1 C12H15NO2
C 0.3328 1.7840 -1.9297
C 0.5766 0.3026 -1.9420
O 1.6884 -0.1782 -1.9851
C -0.6627 -0.5753 -1.9344
C -0.4213 -1.9906 -1.4241
N -0.4377 -2.0998 0.0222
C -1.4334 -2.7667 0.6549
O -1.5372 -2.8897 1.8603
C 0.6495 -1.5413 0.8091
C 0.4747 -0.0840 1.1714
C -0.7711 0.4227 1.5402
C -0.9078 1.7582 1.9038
C 0.2012 2.5992 1.9138
C 1.4474 2.0975 1.5549
C 1.5798 0.7645 1.1807
H 1.2563 2.3212 -2.1212
H -0.4231 2.0488 -2.6697
H -0.0566 2.0627 -0.9480
H -0.9956 -0.6206 -2.9763
H -1.4602 -0.0892 -1.3711
H 0.5376 -2.3464 -1.8034
H -1.2003 -2.6507 -1.8034
H -2.1620 -3.1985 -0.0477
H 1.5743 -1.6668 0.2461
H 0.7059 -2.1327 1.7233
H -1.6301 -0.2344 1.5583
H -1.8786 2.1392 2.1886
H 0.0945 3.6361 2.1994
H 2.3134 2.7445 1.5552
H 2.5453 0.3836 0.8738